Calculated reaction thermochemistry (gas phase, 298.15 K, ±0.04 eV)

| reaction | reaction enthalpy (eV) |
| --- | --- |
| OCC(CO)c1ccc(C(F)(F)F)cc1 + ClCl = OCC(Cl)(CO)c1ccc(C(F)(F)F)cc1 + Cl | -1.328 |
| OCC(CO)c1ccc(C(F)(F)F)cc1 = C=C(CO)c1ccc(C(F)(F)F)cc1 + O | 0.318 |